Enthalpies of homolysis (computed, gas phase, 298.15 K, ±2 kJ/mol):

ONC(OCOc1ccccc1)c1ccccc1:

bond: radicals formed, enthalpy of homolysis (kJ/mol)
- C-H: ONC(OCOc1cc[c]cc1)c1ccccc1 + [H], 475
- C-H: ONC(OCOc1[c]cccc1)c1ccccc1 + [H], 474
- C-H: ONC(OCOc1ccccc1)c1[c]cccc1 + [H], 472
- C-H: ONC(OCOc1ccccc1)c1c[c]ccc1 + [H], 472
- C-H: ONC(OCOc1ccccc1)c1cc[c]cc1 + [H], 472
- C-H: ONC(OCOc1c[c]ccc1)c1ccccc1 + [H], 471
- C-O: [O]COC(NO)c1ccccc1 + [c]1ccccc1, 425
- C-C: ON[CH]OCOc1ccccc1 + [c]1ccccc1, 420
- C-H: ONC(O[CH]Oc1ccccc1)c1ccccc1 + [H], 409
- C-O: [O]C(NO)c1ccccc1 + [CH2]Oc1ccccc1, 381
- C-H: ON[C](OCOc1ccccc1)c1ccccc1 + [H], 365
- N-H: O[N]C(OCOc1ccccc1)c1ccccc1 + [H], 360
- O-H: [O]NC(OCOc1ccccc1)c1ccccc1 + [H], 320
- C-O: ON[CH]c1ccccc1 + [O]COc1ccccc1, 317
- C-O: [CH2]OC(NO)c1ccccc1 + [O]c1ccccc1, 295
- N-O: [OH] + [NH]C(OCOc1ccccc1)c1ccccc1, 267
- C-N: [NH]O + [CH](OCOc1ccccc1)c1ccccc1, 251

ONC1(B(O)O)CCCCCCO1:

- B-O: O[B]C1(NO)CCCCCCO1 + [OH], 633
- O-H: [O]B(O)C1(NO)CCCCCCO1 + [H], 462
- C-B: ON[C]1CCCCCCO1 + O[B]O, 408
- C-H: ONC1(B(O)O)CC[CH]CCCO1 + [H], 408
- C-H: ONC1(B(O)O)CCC[CH]CCO1 + [H], 407
- C-H: ONC1(B(O)O)C[CH]CCCCO1 + [H], 406
- C-H: ONC1(B(O)O)CCCCC[CH]O1 + [H], 406
- C-H: ONC1(B(O)O)CCCC[CH]CO1 + [H], 404
- C-H: ONC1(B(O)O)[CH]CCCCCO1 + [H], 401
- N-H: O[N]C1(B(O)O)CCCCCCO1 + [H], 353
- O-H: [O]NC1(B(O)O)CCCCCCO1 + [H], 320
- N-O: [OH] + [NH]C1(B(O)O)CCCCCCO1, 263
- C-N: [NH]O + OB(O)[C]1CCCCCCO1, 246

ONC12CCSCC1CC2:

- C-H: ONC12[CH]CC1CSCC2 + [H], 425
- C-H: ONC12C[CH]C1CSCC2 + [H], 425
- C-H: ONC12CCSC[C]1CC2 + [H], 410
- C-H: ONC12[CH]CSCC1CC2 + [H], 409
- C-H: ONC12CCS[CH]C1CC2 + [H], 381
- C-H: ONC12C[CH]SCC1CC2 + [H], 381
- N-H: O[N]C12CCSCC1CC2 + [H], 338
- O-H: [O]NC12CCSCC1CC2 + [H], 308
- C-N: [NH]O + C1C[C]2CCC2CS1, 302
- N-O: [OH] + [NH]C12CCSCC1CC2, 263

ONC1CC(Cl)N1:

- C-H: ONC1[CH]C(Cl)N1 + [H], 431
- N-H: ONC1CC(Cl)[N]1 + [H], 424
- C-H: ON[C]1CC(Cl)N1 + [H], 405
- C-H: ONC1C[C](Cl)N1 + [H], 396
- C-Cl: ONC1C[CH]N1 + [Cl], 351
- N-H: O[N]C1CC(Cl)N1 + [H], 348
- O-H: [O]NC1CC(Cl)N1 + [H], 324
- C-N: [NH]O + ClC1C[CH]N1, 304
- N-O: [OH] + [NH]C1CC(Cl)N1, 268

ONC1CCCC(O)N1:

- O-H: [O]C1CCCC(NO)N1 + [H], 443
- C-H: ONC1CC[CH]C(O)N1 + [H], 425
- C-H: ONC1[CH]CCC(O)N1 + [H], 421
- C-H: ONC1C[CH]CC(O)N1 + [H], 414
- N-H: ONC1CCCC(O)[N]1 + [H], 407
- C-O: ONC1CCC[CH]N1 + [OH], 390
- C-H: ON[C]1CCCC(O)N1 + [H], 389
- C-H: ONC1CCC[C](O)N1 + [H], 389
- N-H: O[N]C1CCCC(O)N1 + [H], 356
- O-H: [O]NC1CCCC(O)N1 + [H], 322
- C-N: [NH]O + OC1CCC[CH]N1, 283
- N-O: [OH] + [NH]C1CCCC(O)N1, 273

ONC1CCCCN1:

- C-H: ONC1[CH]CCCN1 + [H], 422
- C-H: ONC1CC[CH]CN1 + [H], 421
- C-H: ONC1C[CH]CCN1 + [H], 414
- N-H: ONC1CCCC[N]1 + [H], 405
- C-H: ON[C]1CCCCN1 + [H], 385
- C-H: ONC1CCC[CH]N1 + [H], 385
- N-H: O[N]C1CCCCN1 + [H], 352
- O-H: [O]NC1CCCCN1 + [H], 319
- C-N: [NH]O + [CH]1CCCCN1, 285
- N-O: [OH] + [NH]C1CCCCN1, 274